Computed conformers (isolated molecules, atoms numbered as in the SMILES, hydrogens last, from a machine-learned potential, ±0.4 kJ/mol)

CP(C)[C@@]1(C)C[C@@H](/N=C(/C#N)n2cccn2)[C@@H]2OCS[C@@H]21

conformer: shape | energy above the lowest (kJ/mol)
1: C1-P2-C4-C5 55°; C6-C7-N8-C9 -88°; N8-C9-N12-C13 -170° | 0.00
2: C1-P2-C4-C5 -180°; C6-C7-N8-C9 -90°; N8-C9-N12-C13 -168° | 1.97
3: C1-P2-C4-C5 -166°; C6-C7-N8-C9 -92°; N8-C9-N12-C13 -165° | 4.05
4: C1-P2-C4-C5 -164°; C6-C7-N8-C9 -79°; N8-C9-N12-C13 -179° | 8.17

CP(C)[C@@]1(C)C[C@@H](/N=C(\C#N)n2cccn2)[C@H]2OCS[C@@H]21

1: C1-P2-C4-C5 72°; C6-C7-N8-C9 -156°; N8-C9-N12-C13 3° | 0.00
2: C1-P2-C4-C5 56°; C6-C7-N8-C9 -157°; N8-C9-N12-C13 1° | 2.81
3: C1-P2-C4-C5 -45°; C6-C7-N8-C9 -98°; N8-C9-N12-C13 1° | 3.90

CP(C)[C@@]1(C)C[C@@H]2[C@H](O)CCC[C@]23CC[C@]3(N)[C@H]1/C=N\O

1: C1-P2-C4-C5 -70°; C7-C8-O9-H35 -60°; C15-C16-N17-H46 170°; C16-C18-C19-N20 -127°; C19-N20-O21-H50 178°; P2 on C4 axial; C5 on C4 equatorial; C8 on C7 equatorial; C12 on C13 equatorial; C14 on C13 axial; C15 on C16 axial; N17 on C16 axial; C19 on C18 equatorial; C6 on C7 equatorial; O9 on C8 axial; C14 on C13 axial; C16 on C13 equatorial | 0.00
2: C1-P2-C4-C5 -72°; C7-C8-O9-H35 179°; C15-C16-N17-H46 -177°; C16-C18-C19-N20 -120°; C19-N20-O21-H50 179°; P2 on C4 axial; C5 on C4 equatorial; C8 on C7 equatorial; C12 on C13 equatorial; C14 on C13 axial; C15 on C16 axial; N17 on C16 axial; C19 on C18 equatorial; C6 on C7 equatorial; O9 on C8 axial; C14 on C13 axial; C16 on C13 equatorial | 6.87
3: C1-P2-C4-C5 -71°; C7-C8-O9-H35 59°; C15-C16-N17-H46 -57°; C16-C18-C19-N20 -120°; C19-N20-O21-H50 178°; P2 on C4 axial; C5 on C4 equatorial; C8 on C7 equatorial; C12 on C13 equatorial; C14 on C13 axial; C15 on C16 axial; N17 on C16 axial; C19 on C18 equatorial; C6 on C7 equatorial; O9 on C8 axial; C14 on C13 axial; C16 on C13 equatorial | 8.46
4: C1-P2-C4-C5 33°; C7-C8-O9-H35 -173°; C15-C16-N17-H46 165°; C16-C18-C19-N20 -128°; C19-N20-O21-H50 177° | 23.77
5: C1-P2-C4-C5 49°; C7-C8-O9-H35 175°; C15-C16-N17-H46 164°; C16-C18-C19-N20 -113°; C19-N20-O21-H50 178° | 30.11

CP(C)[C@@]1(C)SCCC[C@H]1C(C)(C)C

1: C1-P2-C4-C5 -52°; C9-C10-C11-C12 44°; P2 on C4 axial; C5 on C4 equatorial; C11 on C10 equatorial | 0.00
2: C1-P2-C4-C5 38°; C9-C10-C11-C12 170°; P2 on C4 axial; C5 on C4 equatorial; C11 on C10 equatorial | 5.20
3: C1-P2-C4-C5 -64°; C9-C10-C11-C12 -68° | 7.32
4: C1-P2-C4-C5 47°; C9-C10-C11-C12 -147°; P2 on C4 equatorial; C5 on C4 axial; C11 on C10 axial | 13.17
5: C1-P2-C4-C5 36°; C9-C10-C11-C12 -68° | 17.51

CP(C)[C@@]1(/C=N/O)SCC[C@@H]2NCCCS[C@@H]2[C@@H]1/C=N\O

1: C1-P2-C4-C5 -48°; P2-C4-C5-N6 91°; C5-N6-O7-H29 -176°; C17-C18-C19-N20 73°; C19-N20-O21-H45 177° | 0.00
2: C1-P2-C4-C5 -169°; P2-C4-C5-N6 96°; C5-N6-O7-H29 -176°; C17-C18-C19-N20 72°; C19-N20-O21-H45 177° | 7.88
3: C1-P2-C4-C5 -60°; P2-C4-C5-N6 93°; C5-N6-O7-H29 -178°; C17-C18-C19-N20 87°; C19-N20-O21-H45 177° | 16.79

CP(C)[C@@]1(/C=N/O)SCC[C@@H]2NCCCS[C@H]2[C@@H]1/C=N/O

1: C1-P2-C4-C5 -77°; P2-C4-C5-N6 119°; C5-N6-O7-H29 179°; C17-C18-C19-N20 109°; C19-N20-O21-H45 179° | 0.00
2: C1-P2-C4-C5 -72°; P2-C4-C5-N6 -107°; C5-N6-O7-H29 -179°; C17-C18-C19-N20 107°; C19-N20-O21-H45 179° | 1.76
3: C1-P2-C4-C5 -175°; P2-C4-C5-N6 110°; C5-N6-O7-H29 -179°; C17-C18-C19-N20 108°; C19-N20-O21-H45 -180° | 2.76
4: C1-P2-C4-C5 62°; P2-C4-C5-N6 -123°; C5-N6-O7-H29 -180°; C17-C18-C19-N20 108°; C19-N20-O21-H45 178° | 5.35
5: C1-P2-C4-C5 34°; P2-C4-C5-N6 101°; C5-N6-O7-H29 -179°; C17-C18-C19-N20 119°; C19-N20-O21-H45 -180° | 7.17